Calculated conformers (gas phase, atoms numbered as in the SMILES, hydrogens last, machine-learned potential, ±0.4 kJ/mol)

**COC(=O)COc1cc(O)c(NN)c(C)c1C(N)=O**

{"conformer": "1", "shape": "C1-O2-C3-O4 -1°; O2-C3-C5-O6 167°; C3-C5-O6-C7 -69°; C5-O6-C7-C8 -34°; C8-C9-O10-H26 177°; hydrogen bond N18-H···O4 2.08 Å", "energy_above_the_lowest_kj_per_mol": 0.0}
{"conformer": "2", "shape": "C1-O2-C3-O4 -3°; O2-C3-C5-O6 -15°; C3-C5-O6-C7 -71°; C5-O6-C7-C8 -60°; C8-C9-O10-H26 165°", "energy_above_the_lowest_kj_per_mol": 6.1}
{"conformer": "3", "shape": "C1-O2-C3-O4 2°; O2-C3-C5-O6 -164°; C3-C5-O6-C7 -159°; C5-O6-C7-C8 -98°; C8-C9-O10-H26 164°", "energy_above_the_lowest_kj_per_mol": 8.4}
{"conformer": "4", "shape": "C1-O2-C3-O4 -3°; O2-C3-C5-O6 -11°; C3-C5-O6-C7 -71°; C5-O6-C7-C8 -59°; C8-C9-O10-H26 173°", "energy_above_the_lowest_kj_per_mol": 8.9}
{"conformer": "5", "shape": "C1-O2-C3-O4 -1°; O2-C3-C5-O6 -24°; C3-C5-O6-C7 167°; C5-O6-C7-C8 10°; C8-C9-O10-H26 164°", "energy_above_the_lowest_kj_per_mol": 8.9}

**COC(=O)COc1ccsc1**

{"conformer": "1", "shape": "C1-O2-C3-O4 -3°; O2-C3-C5-O6 -31°; C3-C5-O6-C7 -67°; C5-O6-C7-C8 178°", "energy_above_the_lowest_kj_per_mol": 0.0}
{"conformer": "2", "shape": "C1-O2-C3-O4 -2°; O2-C3-C5-O6 169°; C3-C5-O6-C7 -74°; C5-O6-C7-C8 178°", "energy_above_the_lowest_kj_per_mol": 2.0}
{"conformer": "3", "shape": "C1-O2-C3-O4 0°; O2-C3-C5-O6 180°; C3-C5-O6-C7 180°; C5-O6-C7-C8 -180°", "energy_above_the_lowest_kj_per_mol": 4.1}
{"conformer": "4", "shape": "C1-O2-C3-O4 0°; O2-C3-C5-O6 -5°; C3-C5-O6-C7 178°; C5-O6-C7-C8 -179°", "energy_above_the_lowest_kj_per_mol": 5.2}

19
COC(=O)COc1ccsc1 conformer 1, 0.0 kJ/mol
C -2.1251 1.7960 0.9718
O -1.2680 1.3029 -0.0661
C -0.0163 1.7496 -0.0044
O 0.3929 2.5400 0.8076
C 0.8514 1.1883 -1.1179
O 0.4904 -0.1036 -1.5369
C 0.6973 -1.0791 -0.6123
C 0.3227 -2.4162 -0.9231
C 0.5972 -3.2674 0.1039
S 1.3008 -2.4612 1.4379
C 1.2438 -0.9446 0.6361
H -1.7316 1.5138 1.9446
H -2.2005 2.8783 0.9153
H -3.0875 1.3310 0.7967
H 0.7397 1.8342 -1.9866
H 1.8875 1.2275 -0.7792
H -0.1224 -2.7017 -1.8627
H 0.4242 -4.3290 0.1445
H 1.6036 -0.0588 1.1307

19
COC(=O)COc1ccsc1 conformer 2, 2.0 kJ/mol
C 1.9898 2.6887 1.1108
O 0.9447 2.3262 0.1987
C 0.1678 1.3167 0.6216
O 0.3245 0.7184 1.6479
C -0.9527 1.0874 -0.3769
O -1.6507 -0.1003 -0.1321
C -0.9949 -1.2426 -0.4728
C -1.6224 -2.4944 -0.2221
C -0.8496 -3.5372 -0.6339
S 0.6274 -3.0123 -1.3177
C 0.2330 -1.3614 -1.0646
H 2.5014 3.5253 0.6503
H 1.5675 2.9744 2.0705
H 2.6686 1.8526 1.2551
H -0.5524 1.1239 -1.3921
H -1.6671 1.9009 -0.2650
H -2.5920 -2.5858 0.2398
H -1.0724 -4.5882 -0.5699
H 0.9296 -0.5921 -1.3478

19
COC(=O)COc1ccsc1 conformer 3, 4.1 kJ/mol
C -2.5558 -3.1841 -0.1548
O -1.9241 -2.0171 0.3862
C -0.9752 -1.4883 -0.4022
O -0.6545 -1.9249 -1.4703
C -0.3963 -0.2716 0.2785
O 0.5945 0.2762 -0.5461
C 1.1920 1.3886 -0.0491
C 2.2099 2.0233 -0.8158
C 2.7067 3.1209 -0.1817
S 1.9533 3.3890 1.3306
C 0.9412 2.0153 1.1423
H -3.2869 -3.4881 0.5846
H -1.8213 -3.9682 -0.3163
H -3.0378 -2.9465 -1.0991
H -1.2034 0.4440 0.4614
H 0.0123 -0.5730 1.2476
H 2.5331 1.6626 -1.7789
H 3.4782 3.7878 -0.5260
H 0.2342 1.7541 1.9091

19
COC(=O)COc1ccsc1 conformer 4, 5.2 kJ/mol
C -2.4780 1.8710 2.1004
O -1.4786 1.1922 1.3276
C -1.9592 0.2419 0.5327
O -3.1230 -0.0543 0.4393
C -0.8999 -0.4801 -0.2649
O 0.3694 0.0915 -0.0772
C 1.3745 -0.5326 -0.7429
C 2.7020 -0.0371 -0.6049
C 3.5912 -0.7709 -1.3294
S 2.8336 -2.0503 -2.1749
C 1.2864 -1.6237 -1.5653
H -3.1976 2.3519 1.4438
H -1.9383 2.6052 2.6858
H -2.9966 1.1665 2.7445
H -0.9105 -1.5265 0.0543
H -1.1998 -0.4447 -1.3153
H 2.9523 0.8166 0.0040
H 4.6545 -0.6253 -1.4106
H 0.4176 -2.1910 -1.8470

**COC(=O)COc1cnc(CN)c(C#N)c1NO[P@](C)CCN**

{"conformer": "1", "shape": "C1-O2-C3-O4 0°; O2-C3-C5-O6 178°; C3-C5-O6-C7 -87°; C5-O6-C7-C8 -65°; N9-C10-C11-N12 -104°; hydrogen bond N17-H···O4 2.02 Å", "energy_above_the_lowest_kj_per_mol": 0.0}
{"conformer": "2", "shape": "C1-O2-C3-O4 -1°; O2-C3-C5-O6 -21°; C3-C5-O6-C7 -69°; C5-O6-C7-C8 -2°; N9-C10-C11-N12 -16°", "energy_above_the_lowest_kj_per_mol": 8.9}
{"conformer": "3", "shape": "C1-O2-C3-O4 3°; O2-C3-C5-O6 -167°; C3-C5-O6-C7 -125°; C5-O6-C7-C8 -109°; N9-C10-C11-N12 1°; hydrogen bond N17-H···O4 2.06 Å", "energy_above_the_lowest_kj_per_mol": 12.5}
{"conformer": "4", "shape": "C1-O2-C3-O4 1°; O2-C3-C5-O6 -170°; C3-C5-O6-C7 71°; C5-O6-C7-C8 7°; N9-C10-C11-N12 24°", "energy_above_the_lowest_kj_per_mol": 16.4}
{"conformer": "5", "shape": "C1-O2-C3-O4 -1°; O2-C3-C5-O6 168°; C3-C5-O6-C7 -70°; C5-O6-C7-C8 -9°; N9-C10-C11-N12 110°", "energy_above_the_lowest_kj_per_mol": 17.5}

**COC(=O)COc1nn[nH]n1**

{"conformer": "1", "shape": "C1-O2-C3-O4 1°; O2-C3-C5-O6 176°; C3-C5-O6-C7 -70°; C5-O6-C7-N8 -7°", "energy_above_the_lowest_kj_per_mol": 0.0}
{"conformer": "2", "shape": "C1-O2-C3-O4 3°; O2-C3-C5-O6 6°; C3-C5-O6-C7 72°; C5-O6-C7-N8 3°", "energy_above_the_lowest_kj_per_mol": 2.5}
{"conformer": "3", "shape": "C1-O2-C3-O4 0°; O2-C3-C5-O6 -176°; C3-C5-O6-C7 72°; C5-O6-C7-N8 -177°", "energy_above_the_lowest_kj_per_mol": 2.8}
{"conformer": "4", "shape": "C1-O2-C3-O4 -2°; O2-C3-C5-O6 -12°; C3-C5-O6-C7 -71°; C5-O6-C7-N8 179°", "energy_above_the_lowest_kj_per_mol": 4.3}
{"conformer": "5", "shape": "C1-O2-C3-O4 0°; O2-C3-C5-O6 179°; C3-C5-O6-C7 180°; C5-O6-C7-N8 0°", "energy_above_the_lowest_kj_per_mol": 8.3}

17
COC(=O)COc1nn[nH]n1 conformer 1, 0.0 kJ/mol
C 0.5339 2.4311 -2.0048
O -0.1027 1.1481 -1.9303
C -0.4680 0.7862 -0.6963
O -0.3126 1.4474 0.2918
C -1.1257 -0.5776 -0.7418
O -1.4421 -1.0430 0.5558
C -0.3874 -1.3802 1.2916
N 0.8809 -1.4346 0.8366
N 1.6041 -1.8273 1.8612
N 0.7569 -1.9880 2.8487
N -0.5127 -1.7245 2.5634
H 0.7766 2.5750 -3.0506
H -0.1419 3.2063 -1.6542
H 1.4328 2.4350 -1.3948
H -2.0717 -0.4986 -1.2700
H -0.4745 -1.2726 -1.2688
H 1.0543 -2.2827 3.7626

17
COC(=O)COc1nn[nH]n1 conformer 2, 2.5 kJ/mol
C -2.5159 -0.8265 -0.0288
O -1.3949 0.0686 -0.0358
C -0.9375 0.3576 -1.2517
O -1.4216 -0.0272 -2.2830
C 0.2703 1.2717 -1.2342
O 0.7890 1.5515 0.0571
C 1.4159 0.5347 0.6373
N 1.6231 -0.6695 0.0662
N 2.2800 -1.3737 0.9611
N 2.4292 -0.5795 1.9934
N 1.9113 0.6359 1.8611
H -2.7708 -0.9631 1.0149
H -3.3463 -0.3919 -0.5778
H -2.2367 -1.7713 -0.4868
H 1.0263 0.8247 -1.8763
H -0.0290 2.2319 -1.6439
H 2.9076 -0.8739 2.8270

17
COC(=O)COc1nn[nH]n1 conformer 3, 2.8 kJ/mol
C 0.7297 1.9487 -2.3510
O -0.1040 0.8346 -2.0035
C 0.4000 0.0448 -1.0483
O 1.4506 0.2135 -0.4968
C -0.5543 -1.1043 -0.7916
O -0.1190 -1.9174 0.2780
C -0.2313 -1.3610 1.4794
N 0.2042 -2.0011 2.5840
N -0.0666 -1.1944 3.5793
N -0.6387 -0.1384 3.0484
N -0.7751 -0.1796 1.7256
H 0.9289 2.5542 -1.4715
H 1.6707 1.5971 -2.7651
H 0.1703 2.5108 -3.0888
H -0.5768 -1.7455 -1.6684
H -1.5528 -0.7079 -0.6110
H -0.9359 0.6458 3.6013

17
COC(=O)COc1nn[nH]n1 conformer 4, 4.3 kJ/mol
C 2.2637 -0.7541 1.1270
O 1.3860 0.0567 0.3336
C 1.1571 -0.4194 -0.8877
O 1.6514 -1.4150 -1.3468
C 0.2209 0.4538 -1.6991
O -0.4463 1.4607 -0.9570
C -1.3816 1.0121 -0.1292
N -2.0757 1.8579 0.6606
N -2.9068 1.1001 1.3313
N -2.6841 -0.1305 0.9308
N -1.7333 -0.2569 0.0084
H 3.2387 -0.8249 0.6534
H 2.3342 -0.2522 2.0840
H 1.8468 -1.7510 1.2407
H -0.4871 -0.2029 -2.2013
H 0.8133 0.9802 -2.4424
H -3.1971 -0.9146 1.2938

**COC(=O)COc1nnc(C(F)F)c([P@](C)CN[C@@H](O)N(C)C)n1**

{"conformer": "1", "shape": "C1-O2-C3-O4 1°; O2-C3-C5-O6 174°; C3-C5-O6-C7 -69°; C5-O6-C7-N8 -8°; N9-C10-C11-F12 120°", "energy_above_the_lowest_kj_per_mol": 0.0}
{"conformer": "2", "shape": "C1-O2-C3-O4 -5°; O2-C3-C5-O6 -9°; C3-C5-O6-C7 -68°; C5-O6-C7-N8 -3°; N9-C10-C11-F12 -113°", "energy_above_the_lowest_kj_per_mol": 3.6}
{"conformer": "3", "shape": "C1-O2-C3-O4 -4°; O2-C3-C5-O6 -9°; C3-C5-O6-C7 -68°; C5-O6-C7-N8 -3°; N9-C10-C11-F12 -82°", "energy_above_the_lowest_kj_per_mol": 4.4}
{"conformer": "4", "shape": "C1-O2-C3-O4 1°; O2-C3-C5-O6 175°; C3-C5-O6-C7 -69°; C5-O6-C7-N8 -6°; N9-C10-C11-F12 129°", "energy_above_the_lowest_kj_per_mol": 9.2}
{"conformer": "5", "shape": "C1-O2-C3-O4 -2°; O2-C3-C5-O6 -19°; C3-C5-O6-C7 -65°; C5-O6-C7-N8 180°; N9-C10-C11-F12 -112°", "energy_above_the_lowest_kj_per_mol": 16.4}

**COC(=O)COc1nnnn1CC(=O)c1sncc1Br**

{"conformer": "1", "shape": "C1-O2-C3-O4 0°; O2-C3-C5-O6 180°; C3-C5-O6-C7 72°; C5-O6-C7-N8 13°; N10-N11-C12-C13 -148°", "energy_above_the_lowest_kj_per_mol": 0.0}
{"conformer": "2", "shape": "C1-O2-C3-O4 0°; O2-C3-C5-O6 -179°; C3-C5-O6-C7 178°; C5-O6-C7-N8 5°; N10-N11-C12-C13 -101°", "energy_above_the_lowest_kj_per_mol": 6.4}
{"conformer": "3", "shape": "C1-O2-C3-O4 1°; O2-C3-C5-O6 176°; C3-C5-O6-C7 -73°; C5-O6-C7-N8 -15°; N10-N11-C12-C13 -104°", "energy_above_the_lowest_kj_per_mol": 8.4}
{"conformer": "4", "shape": "C1-O2-C3-O4 -1°; O2-C3-C5-O6 -179°; C3-C5-O6-C7 70°; C5-O6-C7-N8 23°; N10-N11-C12-C13 -100°", "energy_above_the_lowest_kj_per_mol": 8.4}